Enthalpies of isomers, calculated (gas phase, 298.15 K)

**C11H13FO (±1 kJ/mol)**

isomer,ΔH relative to the lowest isomer listed (kJ/mol)
O[C@H](/C=C/Cc1ccccc1)CF,0.0
O[C@H](/C=C\Cc1ccccc1)CF,7.7

**C18H25N3O3 (±1.4 kJ/mol)**

isomer,ΔH relative to the lowest isomer listed (kJ/mol)
CC(C)CO[C@H]1O[C@@H](Cc2c(O)ccc3ccncc23)NC[C@H]1N,0.0
CC(C)CO[C@H]1O[C@@H](Cc2c(O)ccc3ccncc23)NC[C@@H]1N,1.0
CC(C)CO[C@H]1O[C@H](Cc2c(O)ccc3ccncc23)NC[C@@H]1N,1.3
CC(C)CO[C@H]1O[C@H](Cc2c(O)ccc3ccncc23)NC[C@H]1N,8.5

**C17H19N (±1.2 kJ/mol)**

isomer,ΔH relative to the lowest isomer listed (kJ/mol)
CC(C)(C)/C=C/C=C/C=C/c1ccc(C#N)cc1,0.0
CC(C)(C)/C=C/C=C\C=C\c1ccc(C#N)cc1,6.1
CC(C)(C)/C=C/C=C/C=C\c1ccc(C#N)cc1,10.4
CC(C)(C)/C=C/C=C\C=C/c1ccc(C#N)cc1,16.9

**C11H8N6OS2 (±4 kJ/mol)**

isomer,ΔH relative to the lowest isomer listed (kJ/mol)
N#Cc1ccc2nn[nH]c2c1SCCOc1ncsn1,0.0
O=C(Nc1nnsc1Cc1nccnn1)c1ccsc1,53.1